Calculated positions (Å) and forces (eV/Å, ±0.009), distorted molecules. Atoms in the order of the SMILES, hydrogens last

**N#Cc1ccc([C@H]2C=C[C@H](Cl)C=C2)cc1**

Energy above the relaxed shape: 1.47 eV

N1: at (0.14, 5.90, -0.04); force (-0.07, -2.84, 0.11)
C2: at (0.16, 4.72, 0.03); force (0.49, 2.63, 0.07)
C3: at (0.29, 3.29, 0.15); force (-1.99, 0.58, -0.72)
C4: at (0.93, 2.71, 1.23); force (1.27, 2.80, 0.40)
C5: at (1.05, 1.36, 1.30); force (1.39, 0.34, 3.05)
C6: at (0.40, 0.55, 0.46); force (-0.59, -2.13, -0.57)
C7: at (0.48, -0.98, 0.59); force (-3.55, 1.73, 2.13)
C8: at (-0.99, -1.52, 0.87); force (2.58, -0.70, -2.41)
C9: at (-1.51, -2.45, 0.04); force (-2.71, -0.60, 2.96)
C10: at (-0.85, -3.13, -1.07); force (1.06, 0.46, -0.30)
Cl11: at (-0.60, -4.90, -0.74); force (-0.46, 0.12, -0.05)
C12: at (0.52, -2.58, -1.30); force (2.07, 2.12, -1.47)
C13: at (1.05, -1.52, -0.58); force (0.63, -4.14, -2.85)
C14: at (-0.36, 1.11, -0.50); force (-2.32, 0.10, -4.27)
C15: at (-0.48, 2.50, -0.76); force (2.98, -2.06, 3.46)
H16: at (1.43, 3.41, 1.98); force (-0.70, -1.22, -1.06)
H17: at (1.58, 0.94, 2.14); force (0.21, -0.08, 0.03)
H18: at (1.01, -1.15, 1.52); force (0.59, -0.35, 0.12)
H19: at (-1.50, -1.17, 1.71); force (-0.64, 0.51, 0.84)
H20: at (-2.56, -2.87, 0.35); force (1.91, 0.84, -0.87)
H21: at (-1.49, -3.01, -1.93); force (0.14, -0.57, -0.43)
H22: at (1.10, -2.91, -2.27); force (-1.33, 0.44, 2.22)
H23: at (2.07, -1.23, -0.84); force (-0.26, 0.22, -0.07)
H24: at (-0.84, 0.41, -1.27); force (0.46, 1.01, 1.31)
H25: at (-1.02, 2.91, -1.53); force (-1.16, 0.79, -1.64)

**CO/C=N\OC(=O)CCC#N**

Energy above the relaxed shape: 0.60 eV

C1: at (-2.09, -1.82, 0.14); force (-0.03, -0.04, 0.04)
O2: at (-0.82, -1.36, 0.60); force (0.02, 0.01, 0.00)
C3: at (0.15, -2.26, 0.61); force (0.01, -0.01, 0.00)
N4: at (1.39, -2.00, 0.78); force (-0.02, -0.01, -0.01)
O5: at (1.55, -0.58, 0.98); force (-0.01, 0.03, -0.01)
C6: at (1.40, 0.15, -0.14); force (0.01, -0.05, 0.00)
O7: at (1.19, -0.28, -1.24); force (0.00, 0.01, 0.01)
C8: at (1.51, 1.62, 0.19); force (-0.02, -0.01, 0.02)
C9: at (0.55, 2.42, -0.70); force (0.02, 0.01, 0.05)
C10: at (-0.84, 2.03, -0.47); force (-8.57, -2.60, 1.55)
N11: at (-2.04, 1.67, -0.25); force (8.57, 2.62, -1.56)
H12: at (-2.75, -0.96, 0.19); force (0.00, 0.00, -0.01)
H13: at (-2.01, -2.17, -0.89); force (0.00, 0.01, -0.02)
H14: at (-2.46, -2.62, 0.79); force (0.01, 0.02, -0.01)
H15: at (-0.10, -3.31, 0.46); force (0.00, 0.01, 0.00)
H16: at (2.53, 1.94, -0.01); force (0.02, 0.01, -0.01)
H17: at (1.30, 1.78, 1.24); force (0.00, 0.01, 0.00)
H18: at (0.65, 3.49, -0.50); force (-0.01, 0.01, 0.00)
H19: at (0.78, 2.24, -1.75); force (-0.01, -0.02, -0.05)